## Calculated conformers (isolated molecules, atoms numbered as in the SMILES, hydrogens last, from a machine-learned potential, ±0.4 kJ/mol)

### C1CC[C@@H]2OCC[C@@H]2OC1

conformer: shape; energy above the lowest (kJ/mol)
- 1: differs in other angles; 0.0
- 2: differs in other angles; 6.5
- 3: differs in other angles; 11.8
- 4: differs in other angles; 22.5
- 5: differs in other angles; 23.4

### C1CC[C@@H]2OCC[C@H]2OC1

- 1: differs in other angles; 0.0
- 2: differs in other angles; 3.8
- 3: differs in other angles; 22.9

### CO[C@@H]1CC[C@@H](C(C)=O)[C@H](OC(C)=O)C1

conformer: shape | energy above the lowest (kJ/mol)
- 1: C1-O2-C3-C4 -167°; C5-C6-C7-C8 -102°; C6-C10-O11-C12 157°; C10-O11-C12-C13 -178°; O2 on C3 equatorial; C7 on C6 equatorial; O11 on C10 equatorial | 0.0
- 2: C1-O2-C3-C4 -166°; C5-C6-C7-C8 -116°; C6-C10-O11-C12 158°; C10-O11-C12-C13 -180°; O2 on C3 equatorial; C7 on C6 equatorial; O11 on C10 equatorial | 0.2
- 3: C1-O2-C3-C4 -73°; C5-C6-C7-C8 -99°; C6-C10-O11-C12 155°; C10-O11-C12-C13 -177°; O2 on C3 equatorial; C7 on C6 equatorial; O11 on C10 equatorial | 1.4
- 4: C1-O2-C3-C4 -168°; C5-C6-C7-C8 40°; C6-C10-O11-C12 91°; C10-O11-C12-C13 -173°; O2 on C3 equatorial; C7 on C6 equatorial; O11 on C10 equatorial | 2.5
- 5: C1-O2-C3-C4 67°; C5-C6-C7-C8 -116°; C6-C10-O11-C12 157°; C10-O11-C12-C13 -179°; O2 on C3 equatorial; C7 on C6 equatorial; O11 on C10 equatorial | 10.7

### CO[C@@H]1CC[C@H](C(C)=O)[C@@H](OC(C)=O)C1

- 1: C1-O2-C3-C4 -68°; C5-C6-C7-C8 117°; C6-C10-O11-C12 -158°; C10-O11-C12-C13 177°; O2 on C3 axial; C7 on C6 equatorial; O11 on C10 equatorial | 0.0
- 2: C1-O2-C3-C4 -70°; C5-C6-C7-C8 97°; C6-C10-O11-C12 -157°; C10-O11-C12-C13 178°; O2 on C3 axial; C7 on C6 equatorial; O11 on C10 equatorial | 0.0
- 3: C1-O2-C3-C4 -65°; C5-C6-C7-C8 -169°; C6-C10-O11-C12 -80°; C10-O11-C12-C13 -178° | 9.8
- 4: C1-O2-C3-C4 -173°; C5-C6-C7-C8 98°; C6-C10-O11-C12 -73°; C10-O11-C12-C13 -179° | 16.2
- 5: C1-O2-C3-C4 -173°; C5-C6-C7-C8 62°; C6-C10-O11-C12 -159°; C10-O11-C12-C13 179° | 20.6

### C=CCN/C=C/O

- 1: C1-C2-C3-N4 119°; C2-C3-N4-C5 -178°; C3-N4-C5-C6 -9°; C5-C6-O7-H16 0° | 0.0
- 2: C1-C2-C3-N4 -123°; C2-C3-N4-C5 -175°; C3-N4-C5-C6 -123°; C5-C6-O7-H16 1° | 3.1
- 3: C1-C2-C3-N4 10°; C2-C3-N4-C5 178°; C3-N4-C5-C6 10°; C5-C6-O7-H16 -146° | 4.2
- 4: C1-C2-C3-N4 8°; C2-C3-N4-C5 -176°; C3-N4-C5-C6 -122°; C5-C6-O7-H16 1° | 4.6
- 5: C1-C2-C3-N4 124°; C2-C3-N4-C5 71°; C3-N4-C5-C6 12°; C5-C6-O7-H16 -3° | 4.9

### CC(=O)N[C@@H](Cl)Cc1ccc(C(F)(F)F)cc1

- 1: C1-C2-N4-C5 -169°; C2-N4-C5-Cl6 86°; N4-C5-C7-C8 -51°; C5-C7-C8-C9 -87°; C10-C11-C12-F13 121° | 0.0
- 2: C1-C2-N4-C5 -171°; C2-N4-C5-Cl6 89°; N4-C5-C7-C8 -52°; C5-C7-C8-C9 -88°; C10-C11-C12-F13 145° | 0.1
- 3: C1-C2-N4-C5 177°; C2-N4-C5-Cl6 153°; N4-C5-C7-C8 -53°; C5-C7-C8-C9 89°; C10-C11-C12-F13 -83° | 5.4
- 4: C1-C2-N4-C5 178°; C2-N4-C5-Cl6 157°; N4-C5-C7-C8 -52°; C5-C7-C8-C9 90°; C10-C11-C12-F13 -99° | 5.5
- 5: C1-C2-N4-C5 173°; C2-N4-C5-Cl6 162°; N4-C5-C7-C8 -50°; C5-C7-C8-C9 90°; C10-C11-C12-F13 33° | 5.8